# Conformers, computed (isolated molecules, atoms numbered as in the SMILES, hydrogens last, ±0.1 kcal/mol)

## C[C@H]([C@H]1CCCC[C@@H]1NO)[C@]12C[C@@H](C(=O)O)CC[C@@H]1OCN2

{"conformer": "1", "shape": "C1-C2-C3-C4 151°; C7-C8-N9-O10 55°; C8-N9-O10-H38 130°; C1-C2-C11-C12 -55°; C12-C13-C14-O15 104°; C2 on C3 equatorial; N9 on C8 equatorial; C2 on C11 axial; N22 on C11 equatorial; C14 on C13 equatorial; O20 on C19 equatorial", "relative_energy_kcal_per_mol": 0.00}
{"conformer": "2", "shape": "C1-C2-C3-C4 -35°; C7-C8-N9-O10 -55°; C8-N9-O10-H38 -100°; C1-C2-C11-C12 -20°; C12-C13-C14-O15 117°; hydrogen bond O10-H···O20 1.94 Å", "relative_energy_kcal_per_mol": 0.64}
{"conformer": "3", "shape": "C1-C2-C3-C4 28°; C7-C8-N9-O10 -178°; C8-N9-O10-H38 -111°; C1-C2-C11-C12 -49°; C12-C13-C14-O15 102°; C2 on C3 axial; N9 on C8 axial; C2 on C11 axial; N22 on C11 equatorial; C14 on C13 equatorial; O20 on C19 equatorial", "relative_energy_kcal_per_mol": 2.26}
{"conformer": "4", "shape": "C1-C2-C3-C4 -48°; C7-C8-N9-O10 76°; C8-N9-O10-H38 -123°; C1-C2-C11-C12 -64°; C12-C13-C14-O15 20°", "relative_energy_kcal_per_mol": 2.61}
{"conformer": "5", "shape": "C1-C2-C3-C4 -53°; C7-C8-N9-O10 73°; C8-N9-O10-H38 -125°; C1-C2-C11-C12 -63°; C12-C13-C14-O15 18°", "relative_energy_kcal_per_mol": 2.98}

## COC(C)(C)OC

{"conformer": "1", "shape": "C1-O2-C3-C4 -56°; O2-C3-O6-C7 60°", "relative_energy_kcal_per_mol": 0.00}
{"conformer": "2", "shape": "C1-O2-C3-C4 179°; O2-C3-O6-C7 174°", "relative_energy_kcal_per_mol": 3.58}
{"conformer": "3", "shape": "C1-O2-C3-C4 -74°; O2-C3-O6-C7 -102°", "relative_energy_kcal_per_mol": 4.70}
{"conformer": "4", "shape": "C1-O2-C3-C4 48°; O2-C3-O6-C7 165°", "relative_energy_kcal_per_mol": 7.49}

## C[C@H]1C[C@H]1NC(=O)Nc1ccnc2ccc(C(N)=O)c(N(C)C)c12

{"conformer": "1", "shape": "C3-C4-N5-C6 -64°; C4-N5-C6-O7 173°; N5-C6-N8-C9 176°; C6-N8-C9-C10 -12°; C15-C16-C17-N18 -57°", "relative_energy_kcal_per_mol": 0.00}
{"conformer": "2", "shape": "C3-C4-N5-C6 153°; C4-N5-C6-O7 -9°; N5-C6-N8-C9 179°; C6-N8-C9-C10 6°; C15-C16-C17-N18 -56°", "relative_energy_kcal_per_mol": 0.66}
{"conformer": "3", "shape": "C3-C4-N5-C6 -79°; C4-N5-C6-O7 7°; N5-C6-N8-C9 180°; C6-N8-C9-C10 -11°; C15-C16-C17-N18 -56°", "relative_energy_kcal_per_mol": 1.36}
{"conformer": "4", "shape": "C3-C4-N5-C6 -82°; C4-N5-C6-O7 8°; N5-C6-N8-C9 179°; C6-N8-C9-C10 -3°; C15-C16-C17-N18 55°", "relative_energy_kcal_per_mol": 1.49}
{"conformer": "5", "shape": "C3-C4-N5-C6 -98°; C4-N5-C6-O7 -153°; N5-C6-N8-C9 -171°; C6-N8-C9-C10 18°; C15-C16-C17-N18 -102°", "relative_energy_kcal_per_mol": 3.35}